## Bond dissociation enthalpies (computed, gas phase, 298.15 K, ±3 kJ/mol)

### O=C(C[N+](=O)[O-])c1cccc(S)c1

| bond | radicals formed | bond dissociation enthalpy (kJ/mol) |
| --- | --- | --- |
| C-H | O=C(C[N+](=O)[O-])c1cc[c]c(S)c1 + hydrogen atom, [H] | 475.9 |
| C-H | O=C(C[N+](=O)[O-])c1c[c]cc(S)c1 + hydrogen atom, [H] | 474.3 |
| C-H | O=C(C[N+](=O)[O-])c1[c]c(S)ccc1 + hydrogen atom, [H] | 471.4 |
| C-H | O=C(C[N+](=O)[O-])c1[c]ccc(S)c1 + hydrogen atom, [H] | 470.7 |
| C-C | O=[C]C[N+](=O)[O-] + Sc1c[c]ccc1 | 414.7 |
| C-H | O=C([CH][N+](=O)[O-])c1cccc(S)c1 + hydrogen atom, [H] | 409.5 |
| C-S | O=C(C[N+](=O)[O-])c1c[c]ccc1 + sulfanyl radical, [SH] | 368.3 |
| S-H | O=C(C[N+](=O)[O-])c1cccc([S])c1 + hydrogen atom, [H] | 342.5 |
| C-C | O=[C]c1cccc(S)c1 + [CH2][N+](=O)[O-] | 334.8 |
| C-N | [CH2]C(=O)c1cccc(S)c1 + O=[N+][O-] | 212.9 |

### O=C(Cc1ccccc1)c1cccc(C2CC2)c1

| bond | radicals formed | bond dissociation enthalpy (kJ/mol) |
| --- | --- | --- |
| C-C | O=C(Cc1ccccc1)c1c[c]ccc1 + [CH]1CC1 | 472.9 |
| C-H | O=C(Cc1cc[c]cc1)c1cccc(C2CC2)c1 + hydrogen atom, [H] | 472.5 |
| C-H | O=C(Cc1ccccc1)c1cc[c]c(C2CC2)c1 + hydrogen atom, [H] | 472.1 |
| C-H | O=C(Cc1ccccc1)c1c[c]cc(C2CC2)c1 + hydrogen atom, [H] | 471.7 |
| C-H | O=C(Cc1c[c]ccc1)c1cccc(C2CC2)c1 + hydrogen atom, [H] | 470.9 |
| C-H | O=C(Cc1[c]cccc1)c1cccc(C2CC2)c1 + hydrogen atom, [H] | 470.6 |
| C-H | O=C(Cc1ccccc1)c1[c]ccc(C2CC2)c1 + hydrogen atom, [H] | 468.4 |
| C-H | O=C(Cc1ccccc1)c1[c]c(C2CC2)ccc1 + hydrogen atom, [H] | 460.7 |
| C-H | O=C(Cc1ccccc1)c1cccc(C2[CH]C2)c1 + hydrogen atom, [H] | 453.0 |
| C-C | O=[C]Cc1ccccc1 + [c]1cccc(C2CC2)c1 | 412.7 |
| C-H | O=C(Cc1ccccc1)c1cccc([C]2CC2)c1 + hydrogen atom, [H] | 409.4 |
| C-C | [CH2]C(=O)c1cccc(C2CC2)c1 + phenyl radical, [c]1ccccc1 | 405.8 |
| C-H | O=C([CH]c1ccccc1)c1cccc(C2CC2)c1 + hydrogen atom, [H] | 356.7 |
| C-C | O=[C]c1cccc(C2CC2)c1 + benzyl radical, [CH2]c1ccccc1 | 300.2 |

### O=C(Cc1ccccc1)c1cccc(Cl)c1

| bond | radicals formed | bond dissociation enthalpy (kJ/mol) |
| --- | --- | --- |
| C-H | O=C(Cc1ccccc1)c1cc[c]c(Cl)c1 + hydrogen atom, [H] | 479.3 |
| C-H | O=C(Cc1cc[c]cc1)c1cccc(Cl)c1 + hydrogen atom, [H] | 472.9 |
| C-H | O=C(Cc1ccccc1)c1[c]c(Cl)ccc1 + hydrogen atom, [H] | 472.4 |
| C-H | O=C(Cc1ccccc1)c1c[c]cc(Cl)c1 + hydrogen atom, [H] | 472.2 |
| C-H | O=C(Cc1c[c]ccc1)c1cccc(Cl)c1 + hydrogen atom, [H] | 471.5 |
| C-H | O=C(Cc1[c]cccc1)c1cccc(Cl)c1 + hydrogen atom, [H] | 470.8 |
| C-H | O=C(Cc1ccccc1)c1[c]ccc(Cl)c1 + hydrogen atom, [H] | 470.2 |
| C-C | O=[C]Cc1ccccc1 + Clc1c[c]ccc1 | 410.7 |
| C-C | [CH2]C(=O)c1cccc(Cl)c1 + phenyl radical, [c]1ccccc1 | 406.3 |
| C-Cl | O=C(Cc1ccccc1)c1c[c]ccc1 + chlorine atom, [Cl] | 404.2 |
| C-H | O=C([CH]c1ccccc1)c1cccc(Cl)c1 + hydrogen atom, [H] | 351.5 |
| C-C | O=[C]c1cccc(Cl)c1 + benzyl radical, [CH2]c1ccccc1 | 302.8 |

### O=C(Cc1ccccc1)c1cccc(F)c1

| bond | radicals formed | bond dissociation enthalpy (kJ/mol) |
| --- | --- | --- |
| C-F | O=C(Cc1ccccc1)c1c[c]ccc1 + fluorine atom, [F] | 528.1 |
| C-H | O=C(Cc1ccccc1)c1cc[c]c(F)c1 + hydrogen atom, [H] | 482.5 |
| C-H | O=C(Cc1ccccc1)c1[c]c(F)ccc1 + hydrogen atom, [H] | 476.8 |
| C-H | O=C(Cc1ccccc1)c1c[c]cc(F)c1 + hydrogen atom, [H] | 473.2 |
| C-H | O=C(Cc1cc[c]cc1)c1cccc(F)c1 + hydrogen atom, [H] | 472.8 |
| C-H | O=C(Cc1c[c]ccc1)c1cccc(F)c1 + hydrogen atom, [H] | 471.2 |
| C-H | O=C(Cc1ccccc1)c1[c]ccc(F)c1 + hydrogen atom, [H] | 471.0 |
| C-H | O=C(Cc1[c]cccc1)c1cccc(F)c1 + hydrogen atom, [H] | 470.5 |
| C-C | O=[C]Cc1ccccc1 + Fc1c[c]ccc1 | 410.8 |
| C-C | [CH2]C(=O)c1cccc(F)c1 + phenyl radical, [c]1ccccc1 | 405.8 |
| C-H | O=C([CH]c1ccccc1)c1cccc(F)c1 + hydrogen atom, [H] | 351.2 |
| C-C | O=[C]c1cccc(F)c1 + benzyl radical, [CH2]c1ccccc1 | 302.3 |

### O=C(Cc1ccccc1)c1cccc(O)c1

| bond | radicals formed | bond dissociation enthalpy (kJ/mol) |
| --- | --- | --- |
| C-H | O=C(Cc1ccccc1)c1cc[c]c(O)c1 + hydrogen atom, [H] | 477.2 |
| C-H | O=C(Cc1cc[c]cc1)c1cccc(O)c1 + hydrogen atom, [H] | 472.7 |
| C-H | O=C(Cc1ccccc1)c1c[c]cc(O)c1 + hydrogen atom, [H] | 472.6 |
| C-H | O=C(Cc1ccccc1)c1[c]ccc(O)c1 + hydrogen atom, [H] | 471.1 |
| C-H | O=C(Cc1c[c]ccc1)c1cccc(O)c1 + hydrogen atom, [H] | 471.1 |
| C-H | O=C(Cc1[c]cccc1)c1cccc(O)c1 + hydrogen atom, [H] | 470.6 |
| C-H | O=C(Cc1ccccc1)c1[c]c(O)ccc1 + hydrogen atom, [H] | 469.5 |
| C-O | O=C(Cc1ccccc1)c1c[c]ccc1 + hydroxyl radical, [OH] | 468.3 |
| C-C | O=[C]Cc1ccccc1 + Oc1c[c]ccc1 | 413.3 |
| C-C | [CH2]C(=O)c1cccc(O)c1 + phenyl radical, [c]1ccccc1 | 405.4 |
| O-H | [O]c1cccc(C(=O)Cc2ccccc2)c1 + hydrogen atom, [H] | 370.8 |
| C-H | O=C([CH]c1ccccc1)c1cccc(O)c1 + hydrogen atom, [H] | 351.4 |
| C-C | O=[C]c1cccc(O)c1 + benzyl radical, [CH2]c1ccccc1 | 301.8 |

### O=C(Cc1ccccc1)c1ccccc1

| bond | radicals formed | bond dissociation enthalpy (kJ/mol) |
| --- | --- | --- |
| C-H | O=C(Cc1cc[c]cc1)c1ccccc1 + hydrogen atom, [H] | 472.7 |
| C-H | O=C(Cc1ccccc1)c1cc[c]cc1 + hydrogen atom, [H] | 471.8 |
| C-H | O=C(Cc1ccccc1)c1c[c]ccc1 + hydrogen atom, [H] | 471.5 |
| C-H | O=C(Cc1c[c]ccc1)c1ccccc1 + hydrogen atom, [H] | 471.0 |
| C-H | O=C(Cc1[c]cccc1)c1ccccc1 + hydrogen atom, [H] | 470.4 |
| C-H | O=C(Cc1ccccc1)c1[c]cccc1 + hydrogen atom, [H] | 466.4 |
| C-C | O=[C]Cc1ccccc1 + phenyl radical, [c]1ccccc1 | 411.1 |
| C-C | [CH2]C(=O)c1ccccc1 + phenyl radical, [c]1ccccc1 | 405.9 |
| C-H | O=C([CH]c1ccccc1)c1ccccc1 + hydrogen atom, [H] | 351.7 |
| C-C | O=[C]c1ccccc1 + benzyl radical, [CH2]c1ccccc1 | 300.0 |

### O=C(O)CC(=O)c1cccc(C2CC2)c1

| bond | radicals formed | bond dissociation enthalpy (kJ/mol) |
| --- | --- | --- |
| C-H | O=C(O)CC(=O)c1c[c]cc(C2CC2)c1 + hydrogen atom, [H] | 472.3 |
| C-C | O=C(O)CC(=O)c1c[c]ccc1 + [CH]1CC1 | 471.5 |
| C-H | O=C(O)CC(=O)c1[c]ccc(C2CC2)c1 + hydrogen atom, [H] | 470.5 |
| C-H | O=C(O)CC(=O)c1[c]c(C2CC2)ccc1 + hydrogen atom, [H] | 470.3 |
| C-H | O=C(O)CC(=O)c1cc[c]c(C2CC2)c1 + hydrogen atom, [H] | 469.8 |
| O-H | [O]C(=O)CC(=O)c1cccc(C2CC2)c1 + hydrogen atom, [H] | 459.8 |
| C-H | O=C(O)CC(=O)c1cccc(C2[CH]C2)c1 + hydrogen atom, [H] | 456.0 |
| C-O | O=[C]CC(=O)c1cccc(C2CC2)c1 + hydroxyl radical, [OH] | 455.0 |
| C-C | O=[C]CC(=O)O + [c]1cccc(C2CC2)c1 | 414.1 |
| C-H | O=C(O)CC(=O)c1cccc([C]2CC2)c1 + hydrogen atom, [H] | 406.2 |
| C-H | O=C(O)[CH]C(=O)c1cccc(C2CC2)c1 + hydrogen atom, [H] | 382.6 |
| C-C | O=[C]O + [CH2]C(=O)c1cccc(C2CC2)c1 | 354.7 |
| C-C | [CH2]C(=O)O + O=[C]c1cccc(C2CC2)c1 | 325.9 |

### O=C(O)CC(=O)c1cccc(S)c1

| bond | radicals formed | bond dissociation enthalpy (kJ/mol) |
| --- | --- | --- |
| C-H | O=C(O)CC(=O)c1c[c]cc(S)c1 + hydrogen atom, [H] | 474.4 |
| C-H | O=C(O)CC(=O)c1cc[c]c(S)c1 + hydrogen atom, [H] | 474.3 |
| C-H | O=C(O)CC(=O)c1[c]c(S)ccc1 + hydrogen atom, [H] | 472.9 |
| C-H | O=C(O)CC(=O)c1[c]ccc(S)c1 + hydrogen atom, [H] | 472.1 |
| O-H | [O]C(=O)CC(=O)c1cccc(S)c1 + hydrogen atom, [H] | 462.7 |
| C-O | O=[C]CC(=O)c1cccc(S)c1 + hydroxyl radical, [OH] | 457.9 |
| C-C | O=[C]CC(=O)O + Sc1c[c]ccc1 | 414.6 |
| C-H | O=C(O)[CH]C(=O)c1cccc(S)c1 + hydrogen atom, [H] | 382.9 |
| C-S | O=C(O)CC(=O)c1c[c]ccc1 + sulfanyl radical, [SH] | 367.5 |
| C-C | O=[C]O + [CH2]C(=O)c1cccc(S)c1 | 356.4 |
| S-H | O=C(O)CC(=O)c1cccc([S])c1 + hydrogen atom, [H] | 341.8 |
| C-C | [CH2]C(=O)O + O=[C]c1cccc(S)c1 | 329.1 |